Torsional energies, computed (isolated molecules, the rest relaxed at each angle, atoms numbered as in the SMILES, hydrogens last, ±0.1 kcal/mol)

C[P@@H]c1ccncc1

C1-P2-C3-C4 angle (degrees): energy (kcal/mol)
- 0: 0.4
- 15: 0.7
- 30: 0.8
- 45: 0.6
- 60: 0.3
- 75: 0.1
- 90: 0.0
- 105: 0.0
- 120: 0.0
- 135: 0.0
- 150: 0.0
- 165: 0.1
- 180: 0.3
- 195: 0.7
- 210: 0.8
- 225: 0.6
- 240: 0.3
- 255: 0.1
- 270: 0.0
- 285: 0.0
- 300: 0.0
- 315: 0.0
- 330: 0.0
- 345: 0.1

C#C/C=C/C=O

C3-C4-C5-O6 angle (degrees): energy (kcal/mol)
- 0: 1.6
- 15: 1.8
- 30: 2.6
- 45: 3.8
- 60: 5.5
- 75: 7.1
- 90: 8.1
- 105: 7.5
- 120: 5.6
- 135: 3.3
- 150: 1.5
- 165: 0.4
- 180: 0.0
- 195: 0.4
- 210: 1.5
- 225: 3.3
- 240: 5.6
- 255: 7.5
- 270: 8.1
- 285: 7.1
- 300: 5.5
- 315: 3.8
- 330: 2.6
- 345: 1.8

CN(C)[C@@H]1C=C(c2ccccc2)C1

C5-C6-C7-C8 angle (degrees): energy (kcal/mol)
- 0: 0.0
- 15: 0.2
- 30: 0.8
- 45: 1.7
- 60: 2.9
- 75: 3.8
- 90: 4.2
- 105: 3.8
- 120: 2.8
- 135: 1.7
- 150: 0.8
- 165: 0.2
- 180: 0.0
- 195: 0.2
- 210: 0.8
- 225: 1.7
- 240: 2.9
- 255: 3.8
- 270: 4.2
- 285: 3.8
- 300: 2.8
- 315: 1.8
- 330: 0.8
- 345: 0.2

CC#C[C@@H](C)O

C3-C4-O6-H14 angle (degrees): energy (kcal/mol)
- 0: 0.6
- 15: 0.4
- 30: 0.1
- 45: 0.0
- 60: 0.2
- 75: 0.6
- 90: 1.3
- 105: 2.0
- 120: 2.4
- 135: 2.5
- 150: 2.3
- 165: 2.0
- 180: 1.8
- 195: 2.0
- 210: 2.3
- 225: 2.5
- 240: 2.4
- 255: 2.0
- 270: 1.3
- 285: 0.7
- 300: 0.4
- 315: 0.3
- 330: 0.4
- 345: 0.6